Bonds broken and formed (calculated, isolated molecules, 298.15 K, bond dissociation enthalpies in kJ/mol, from a machine-learned potential, ±2 kJ/mol):

C=CCC(C)(N)O + CCl -> CC + C=CCC(N)(O)Cl; broken C-C in C=CCC(C)(N)O 362.5, C-Cl in CCl 349.7; formed C-C in CC 376.5, C-Cl in C=CCC(N)(O)Cl 348.2; ΔH 712.2 - 724.7 = -12.5 kJ/mol